# Proton affinity by substituent, computed (gas phase, 298.15 K, machine-learned potential, ±0.6 kcal/mol)

{"substituent": "trifluoromethyl", "molecule": "CC(=O)Nc1ncc(C(F)(F)F)cn1", "product": "CC(=O)Nc1ncc(C(F)(F)F)c[nH+]1", "proton_affinity_kcal_per_mol": 219.0}
{"substituent": "methylsulfonyl", "molecule": "CC(=O)Nc1ncc(S(C)(=O)=O)cn1", "product": "CC(=O)Nc1ncc(S(C)(=O)=O)c[nH+]1", "proton_affinity_kcal_per_mol": 219.4}
{"substituent": "acetyl", "molecule": "CC(=O)Nc1ncc(C(C)=O)cn1", "product": "CC(=O)Nc1ncc(C(C)=O)c[nH+]1", "proton_affinity_kcal_per_mol": 223.9}
{"substituent": "phenyl", "molecule": "CC(=O)Nc1ncc(-c2ccccc2)cn1", "product": "CC(=O)Nc1ncc(-c2ccccc2)c[nH+]1", "proton_affinity_kcal_per_mol": 230.2}
{"substituent": "isopropyl", "molecule": "CC(=O)Nc1ncc(C(C)C)cn1", "product": "CC(=O)Nc1ncc(C(C)C)c[nH+]1", "proton_affinity_kcal_per_mol": 231.0}
{"substituent": "acetamido", "molecule": "CC(=O)Nc1cnc(NC(C)=O)nc1", "product": "CC(=O)Nc1cnc(NC(C)=O)[nH+]c1", "proton_affinity_kcal_per_mol": 231.4}
{"substituent": "benzyl", "molecule": "CC(=O)Nc1ncc(Cc2ccccc2)cn1", "product": "CC(=O)Nc1ncc(Cc2ccccc2)c[nH+]1", "proton_affinity_kcal_per_mol": 232.2}
{"substituent": "dimethylamino", "molecule": "CC(=O)Nc1ncc(N(C)C)cn1", "product": "CC(=O)Nc1ncc(N(C)C)c[nH+]1", "proton_affinity_kcal_per_mol": 235.6}